Geometry (computed, gas phase, Å, at the energy minimum)

**COC(=O)[C@H]1CC[C@@H]2CCN(CCO)C[C@@H]2C1, C13H23NO3**

Rotational constants (GHz): 0.871, 0.231, 0.213

40
C13H23NO3
C -0.836 1.154 1.451
C -1.662 -0.024 0.913
C -1.738 2.010 2.302
H 2.799 0.213 -1.793
C -0.426 -0.409 -1.260
H 2.295 -2.330 0.302
C 1.042 -0.596 -3.153
C 1.237 -2.472 0.077
C 0.407 -1.471 0.903
H -2.100 -0.549 1.766
H -0.381 0.681 -1.212
H 0.955 1.503 2.597
H 1.868 -2.705 -1.972
H 2.643 -0.206 -4.533
H -1.217 -0.664 -1.982
H 1.633 0.263 0.541
N 0.872 -0.887 -1.736
H 2.071 -0.638 1.983
C -0.814 -1.006 0.104
C 1.018 -2.302 -1.424
H 2.959 -1.554 -3.442
C 0.366 0.655 2.246
C 1.222 -0.278 1.398
H 0.004 0.130 3.133
O 3.199 0.347 -2.661
H 0.029 -1.984 1.793
H -2.721 4.267 3.188
O -2.285 3.012 1.591
H -1.430 -1.889 -0.085
H 0.129 -2.862 -1.760
O -1.983 1.818 3.466
C 2.517 -0.554 -3.509
H -2.487 0.350 0.302
H 0.616 0.391 -3.341
H 0.508 -1.320 -3.787
C -3.210 3.822 2.325
H -3.542 4.587 1.634
H -4.049 3.221 2.666
H 0.985 -3.496 0.358
H -0.494 1.768 0.615

**COC(=O)[C@H]1CC[C@H]2CCN[C@@H]2CC1, C11H19NO2**

Rotational constants (GHz): 1.765, 0.342, 0.307

33
C11H19NO2
C 1.177 -0.949 0.950
H -1.075 1.609 1.435
H 0.886 0.215 -4.738
H 1.929 -0.232 1.287
H -1.969 1.208 -0.668
H 1.334 -1.850 1.546
H 2.443 -1.616 -0.634
H -1.186 -0.213 -3.619
H -0.578 2.204 -1.031
C -0.379 0.151 -1.625
C -0.566 0.524 -3.114
H -1.035 1.500 -3.237
O 0.517 -0.162 3.587
H -2.962 -0.540 4.677
H 0.587 1.581 0.898
H 1.319 1.483 -3.576
C 1.404 -1.295 -0.517
C -0.876 1.220 -0.660
H 0.782 -2.145 -0.810
C 0.852 0.494 -3.686
C -0.377 1.081 0.783
N 1.498 -0.516 -2.853
C -1.899 -0.371 4.548
C -0.368 -0.334 2.787
C 1.118 -0.164 -1.487
H -0.998 -0.995 0.888
H -1.322 -1.117 5.087
H 2.503 -0.520 -2.969
O -1.659 -0.476 3.141
H 1.642 0.749 -1.154
C -0.199 -0.367 1.288
H -1.621 0.617 4.906
H -0.923 -0.775 -1.429

**COC(=O)[C@H]1CC[C@@H]2CCN[C@@H]2CC1, C11H19NO2**

Rotational constants (GHz): 1.941, 0.321, 0.294

33
C11H19NO2
C 1.998 2.469 0.823
H 1.374 2.945 -2.301
H 2.432 4.220 -0.426
H -0.585 -1.174 2.054
H 2.839 2.372 1.507
C -0.126 -0.812 1.132
H 0.257 -1.193 -1.625
C 1.428 1.104 0.395
H -0.466 1.167 -2.575
H 2.229 0.362 0.438
O -1.101 -3.322 -0.707
H -2.027 -0.419 0.242
C 1.044 1.301 -1.100
H 0.715 0.726 2.353
C -1.140 -1.009 -0.002
C -1.554 -2.461 0.004
C 2.359 3.135 -0.493
H -2.011 -4.690 1.315
H -3.293 -4.428 0.123
H 0.747 -1.444 0.941
C 0.327 0.633 1.336
O -2.484 -2.702 0.947
C -2.871 -4.075 1.060
H -1.391 -0.908 -2.114
N 1.228 2.739 -1.322
H -1.089 1.472 -0.974
H 1.219 3.053 1.315
H -3.612 -4.105 1.850
C -0.354 0.883 -1.525
C -0.636 -0.611 -1.384
H 1.758 0.718 -1.700
H -0.531 1.308 1.278
H 3.318 2.744 -0.864

**COC(=O)[C@H]1CC[C@H]2CCOC[C@]2(N)C1, C11H19NO3**

Rotational constants (GHz): 1.165, 0.419, 0.370

34
C11H19NO3
H 0.338 -0.448 1.510
H 0.230 2.843 -0.729
H 2.042 -0.440 0.305
C -1.954 -1.227 -0.703
N -0.602 -0.620 1.176
C 1.769 -0.275 -0.739
O -1.816 -2.613 -0.442
O -0.373 2.785 1.682
H 0.262 -0.841 -2.134
H 2.590 -0.672 -1.340
H -0.437 1.961 3.579
C 0.602 2.033 1.155
H -2.141 -1.064 -1.772
H -2.818 -0.889 -0.132
C 0.578 -2.530 -0.877
C 0.486 -1.023 -1.073
H -0.835 -1.576 1.418
C 1.620 1.222 -1.005
O 1.522 1.595 1.803
H 1.354 -2.951 -1.520
H 2.519 1.751 -0.690
H -1.128 3.594 3.365
C 0.394 1.839 -0.331
C -0.311 2.931 3.104
H -1.097 1.114 -1.683
C -0.876 1.020 -0.616
H 1.512 1.376 -2.083
H 0.852 -2.758 0.156
H -1.718 1.429 -0.057
H 0.643 3.358 3.402
C -0.710 -0.459 -0.277
C -0.759 -3.177 -1.204
H -0.759 -4.241 -0.978
H -0.979 -3.049 -2.272